Computed reaction enthalpies from bond strengths (isolated molecules, 298.15 K, bond dissociation enthalpies in kcal/mol, ±0.6 kcal/mol):

CC(=O)C1CC(c2ccccc2)CO1 + OO -> OC1CC(c2ccccc2)CO1 + CC(=O)O
Broken: C-C in CC(=O)C1CC(c2ccccc2)CO1 78.3, O-O in OO 50.1
Formed: C-O in OC1CC(c2ccccc2)CO1 99.0, C-O in CC(=O)O 109.3
ΔH = 128.4 - 208.3 = -79.9 kcal/mol

COCc1ccnc(CN)n1 + O -> COCO + NCc1ncccn1
Broken: C-C in COCc1ccnc(CN)n1 95.8, O-H in O 118.6
Formed: C-O in COCO 97.7, C-H in NCc1ncccn1 106.2
ΔH = 214.4 - 203.9 = 10.5 kcal/mol